# Condensation of the acid with methylamine with CN by substituent (computed, isolated molecules, 298.15 K, ±0.5 kcal/mol)

substituent	molecule	product	reaction enthalpy (kcal/mol)
nitro	CC(C(=O)O)[N+](=O)[O-]	CNC(=O)C(C)[N+](=O)[O-] + O	-10.3
propynyl	CC#CC(C)C(=O)O	CC#CC(C)C(=O)NC + O	-9.5
acetoxy	CC(=O)OC(C)C(=O)O	CNC(=O)C(C)OC(C)=O + O	-8.3
phenyl	CC(C(=O)O)c1ccccc1	CNC(=O)C(C)c1ccccc1 + O	-7.2
dimethylphosphino	CC(C(=O)O)P(C)C	CNC(=O)C(C)P(C)C + O	-6.3